Conformers (computed, isolated molecules, atoms numbered as in the SMILES, hydrogens last, ±0.1 kcal/mol)

**C[Si](C)(C)CC(=O)/C=C\c1ccc([N+](=O)[O-])cc1**

| conformer | shape | ΔE (kcal/mol) |
| --- | --- | --- |
| 1 | C1-Si2-C5-C6 39°; Si2-C5-C6-O7 -95°; C5-C6-C8-C9 -128°; C8-C9-C10-C11 143°; C12-C13-N14-O15 179° | 0.00 |
| 2 | C1-Si2-C5-C6 -173°; Si2-C5-C6-O7 -81°; C5-C6-C8-C9 55°; C8-C9-C10-C11 -144°; C12-C13-N14-O15 1° | 0.14 |
| 3 | C1-Si2-C5-C6 62°; Si2-C5-C6-O7 -86°; C5-C6-C8-C9 -158°; C8-C9-C10-C11 -144°; C12-C13-N14-O15 -179° | 0.74 |
| 4 | C1-Si2-C5-C6 -37°; Si2-C5-C6-O7 -40°; C5-C6-C8-C9 -40°; C8-C9-C10-C11 -45°; C12-C13-N14-O15 3° | 1.54 |

**C[Si](C)(C)CC(=O)/C=C/c1ccccc1**

| conformer | shape | ΔE (kcal/mol) |
| --- | --- | --- |
| 1 | C1-Si2-C5-C6 61°; Si2-C5-C6-O7 89°; C5-C6-C8-C9 178°; C8-C9-C10-C11 1° | 0.00 |
| 2 | C1-Si2-C5-C6 -61°; Si2-C5-C6-O7 -89°; C5-C6-C8-C9 180°; C8-C9-C10-C11 174° | 0.00 |
| 3 | C1-Si2-C5-C6 52°; Si2-C5-C6-O7 -86°; C5-C6-C8-C9 -1°; C8-C9-C10-C11 -5° | 0.10 |

**C[Si](C)(C)CC(=O)/C=C\c1ccccc1**

| conformer | shape | ΔE (kcal/mol) |
| --- | --- | --- |
| 1 | C1-Si2-C5-C6 57°; Si2-C5-C6-O7 -85°; C5-C6-C8-C9 51°; C8-C9-C10-C11 -145° | 0.00 |
| 2 | C1-Si2-C5-C6 67°; Si2-C5-C6-O7 87°; C5-C6-C8-C9 123°; C8-C9-C10-C11 -148° | 0.12 |
| 3 | C1-Si2-C5-C6 -160°; Si2-C5-C6-O7 -37°; C5-C6-C8-C9 -42°; C8-C9-C10-C11 -43° | 1.10 |
| 4 | C1-Si2-C5-C6 -173°; Si2-C5-C6-O7 -83°; C5-C6-C8-C9 -153°; C8-C9-C10-C11 -164° | 1.10 |
| 5 | C1-Si2-C5-C6 -47°; Si2-C5-C6-O7 -31°; C5-C6-C8-C9 -47°; C8-C9-C10-C11 142° | 1.12 |

**C[Si](C)(C)CC(=O)/C=C\c1cccs1**

| conformer | shape | ΔE (kcal/mol) |
| --- | --- | --- |
| 1 | C1-Si2-C5-C6 -169°; Si2-C5-C6-O7 -81°; C5-C6-C8-C9 -158°; C8-C9-C10-C11 -11° | 0.00 |
| 2 | C1-Si2-C5-C6 66°; Si2-C5-C6-O7 -83°; C5-C6-C8-C9 -153°; C8-C9-C10-C11 -14° | 0.00 |
| 3 | C1-Si2-C5-C6 173°; Si2-C5-C6-O7 80°; C5-C6-C8-C9 -55°; C8-C9-C10-C11 -33° | 1.37 |
| 4 | C1-Si2-C5-C6 -54°; Si2-C5-C6-O7 -81°; C5-C6-C8-C9 52°; C8-C9-C10-C11 37° | 1.38 |

**Cc1ccc(/C=C/C(=O)CC2CC2)cc1**

| conformer | shape | ΔE (kcal/mol) |
| --- | --- | --- |
| 1 | C4-C5-C6-C7 6°; C6-C7-C8-O9 -176°; C7-C8-C10-C11 76°; C8-C10-C11-C12 73° | 0.00 |
| 2 | C4-C5-C6-C7 173°; C6-C7-C8-O9 -180°; C7-C8-C10-C11 172°; C8-C10-C11-C12 -158° | 0.03 |
| 3 | C4-C5-C6-C7 -2°; C6-C7-C8-O9 -1°; C7-C8-C10-C11 175°; C8-C10-C11-C12 -88° | 0.05 |
| 4 | C4-C5-C6-C7 -175°; C6-C7-C8-O9 0°; C7-C8-C10-C11 -70°; C8-C10-C11-C12 -146° | 0.25 |
| 5 | C4-C5-C6-C7 -1°; C6-C7-C8-O9 1°; C7-C8-C10-C11 -72°; C8-C10-C11-C12 161° | 0.29 |

**Cc1ccc(/C=C\C(=O)CC2CC2)cc1**

| conformer | shape | ΔE (kcal/mol) |
| --- | --- | --- |
| 1 | C4-C5-C6-C7 34°; C6-C7-C8-O9 -126°; C7-C8-C10-C11 -168°; C8-C10-C11-C12 165° | 0.00 |
| 2 | C4-C5-C6-C7 -144°; C6-C7-C8-O9 -134°; C7-C8-C10-C11 85°; C8-C10-C11-C12 -154° | 0.51 |
| 3 | C4-C5-C6-C7 -37°; C6-C7-C8-O9 136°; C7-C8-C10-C11 -92°; C8-C10-C11-C12 153° | 0.51 |
| 4 | C4-C5-C6-C7 -147°; C6-C7-C8-O9 -128°; C7-C8-C10-C11 -159°; C8-C10-C11-C12 -85° | 1.01 |
| 5 | C4-C5-C6-C7 136°; C6-C7-C8-O9 145°; C7-C8-C10-C11 -50°; C8-C10-C11-C12 -76° | 1.04 |